## Tautomers (computed, isolated molecules, 298.15 K, from a machine-learned potential, ±2 kJ/mol)

tautomer A: tautomer B; ΔH (A to B) (kJ/mol); ΔG (A to B) (kJ/mol); B at equilibrium (%)
- COC(=O)C(O)(C#N)CCC(=O)O: COC(=O)C(O)(C#N)CC=C(O)O; 88.3; 88.7; <1